**Calculated tautomers (gas phase, 298.15 K, from a machine-learned potential, ±2 kJ/mol)**

tautomer A: tautomer B | ΔH (A to B) (kJ/mol) | ΔG (A to B) (kJ/mol) | B at equilibrium (%)
C=C(O)c1ccc(-c2ccccc2)cc1: CC(=O)c1ccc(-c2ccccc2)cc1 | -52 | -53 | >99
C=CCOC(O)=CC(F)F: C=CCOC(=O)CC(F)F | -98 | -98 | >99
C=C(O)OC(C)Cc1ccc(OC)cc1: COc1ccc(CC(C)OC(C)=O)cc1 | -113 | -116 | >99
CC(=O)NC=C(O)CBr: CC(=O)NCC(=O)CBr | -19 | -22 | >99
CC(O)=NCC(O)=CBr: CC(=O)NCC(=O)CBr | -88 | -91 | >99
CC(=O)NCC(O)=CBr: CC(=O)NCC(=O)CBr | -33 | -37 | >99
C=C(O)NC=C(O)CBr: CC(=O)NCC(=O)CBr | -122 | -125 | >99
C=C(O)OCC=NCF: CC(=O)OCC=NCF | -110 | -110 | >99
COC(=O)C1C=C([N+](=O)[O-])N=N1: COC(=O)c1cc([N+](=O)[O-])[nH]n1 | -140 | -137 | >99
COC(=O)C1=CC([N+](=O)[O-])N=N1: COC(=O)c1cc([N+](=O)[O-])[nH]n1 | -135 | -133 | >99
COC(O)=C1C=C([N+](=O)[O-])N=N1: COC(=O)c1cc([N+](=O)[O-])[nH]n1 | -115 | -115 | >99
COC(=O)C1=CC(=[N+]([O-])O)N=N1: COC(=O)c1cc([N+](=O)[O-])[nH]n1 | -106 | -106 | >99